**Bond dissociation enthalpies (calculated, isolated molecules, 298.15 K, ±0.4 kcal/mol)**

O=[N+]([O-])COCCO

bond: radicals formed; bond dissociation enthalpy (kcal/mol)
C-O: [CH2][N+](=O)[O-] + [O]CCO; 86.9
C-O: [O]C[N+](=O)[O-] + [CH2]CO; 88.9
C-C: [CH2]OC[N+](=O)[O-] + [CH2]O; 87.5
C-O: [CH2]COC[N+](=O)[O-] + [OH]; 95.7
C-H: O=[N+]([O-])[CH]OCCO + [H]; 94.3
C-H: O=[N+]([O-])CO[CH]CO + [H]; 98.9
C-H: O=[N+]([O-])COC[CH]O + [H]; 94.3
O-H: [O]CCOC[N+](=O)[O-] + [H]; 107.0
C-N: O=[N+][O-] + [CH2]OCCO; 58.7

O=[N+]([O-])COCCl

C-O: [CH2][N+](=O)[O-] + [O]CCl; 85.0
C-O: [O]C[N+](=O)[O-] + [CH2]Cl; 86.2
C-Cl: [CH2]OC[N+](=O)[O-] + [Cl]; 84.1
C-H: O=[N+]([O-])[CH]OCCl + [H]; 96.6
C-H: O=[N+]([O-])CO[CH]Cl + [H]; 98.5
C-N: O=[N+][O-] + [CH2]OCCl; 58.6

O=[N+]([O-])COCF

C-O: [CH2][N+](=O)[O-] + [O]CF; 83.3
C-O: [O]C[N+](=O)[O-] + [CH2]F; 94.1
C-F: [CH2]OC[N+](=O)[O-] + [F]; 116.8
C-H: O=[N+]([O-])[CH]OCF + [H]; 96.6
C-H: O=[N+]([O-])CO[CH]F + [H]; 101.4
C-N: O=[N+][O-] + [CH2]OCF; 58.8